Calculated reaction enthalpies from bond strengths (isolated molecules, 298.15 K, bond dissociation enthalpies in kcal/mol, from a machine-learned potential, ±0.5 kcal/mol)

COCCC(O)O + F -> OC(O)F + CCOC
Broken: C-C in COCCC(O)O 94.4, F-H in F 136.3
Formed: C-F in OC(O)F 123.7, C-H in CCOC 102.5
ΔH = 230.7 - 226.2 = 4.5 kcal/mol